Geometry and vibrations (calculated, isolated molecules, Å, at the energy minimum)

O=C(N[C@H]1C[C@H]2CCC[C@H]3C[C@@]32CO1)c1ccncc1, C16H20N2O2

Frequencies (harmonic, cm-1): 19, 24, 38, 59, 78, 146, 157, 162, 214, 232, 252, 268, 303, 348, 370, 384, 392, 397, 432, 446, 473, 500, 508, 514, 524, 581, 662, 675, 686, 718, 738, 768, 776, 828, 842, 846, 856, 870, 893, 895, 919, 930, 954, 985, 1001, 1008, 1009, 1012, 1026, 1050, 1058, 1081, 1087, 1092, 1102, 1106, 1130, 1138, 1146, 1171, 1189, 1197, 1209, 1236, 1242, 1256, 1264, 1280, 1287, 1304, 1314, 1322, 1328, 1339, 1354, 1363, 1365, 1372, 1389, 1417, 1424, 1438, 1465, 1490, 1494, 1500, 1504, 1513, 1521, 1526, 1550, 1607, 1647, 1729, 2998, 3016, 3026, 3040, 3047, 3056, 3058, 3074, 3078, 3093, 3097, 3112, 3115, 3120, 3174, 3180, 3195, 3210, 3218, 3646
Zero-point energy: 214.2 kcal/mol
Entropy at 298.15 K (vibrations below 60 cm^-1 counted as 60): 548.3 J/(mol K)
Rotational constants (GHz): 1.137, 0.137, 0.132

40
O=C(N[C@H]1C[C@H]2CCC[C@H]3C[C@@]32CO1)c1ccncc1
C 3.3520 -2.9462 0.6462
C 0.9647 -2.1911 0.7839
H -0.0092 -4.1182 1.5317
O 0.8361 0.2661 0.8842
H -1.0959 -0.4387 1.0526
H 2.0842 -1.4252 -2.2897
H 2.3166 -0.5005 -0.8287
C 0.7240 -3.3495 1.7336
H -4.7278 2.5591 -0.0547
H -0.3345 2.1436 0.3450
H 3.2733 -3.3164 -1.4626
C 2.1167 -1.5063 -1.2007
H -0.7151 3.9114 -0.7295
C -0.4415 0.0581 0.3259
H 0.8058 -3.0736 2.7770
H 0.3747 -2.8239 -1.1778
H -1.3122 -1.1886 -1.1734
C 3.3086 -2.4303 -0.8236
H 2.3864 -0.7368 1.6550
H 1.6774 -4.0249 0.0014
H 4.2337 -1.9081 -1.0728
N -0.9423 1.3902 0.0753
C 1.3164 -0.9020 1.5447
C 1.9197 -3.3567 0.8246
C -2.2761 5.3724 -0.7290
N -3.5690 5.6807 -0.6169
H -5.4575 4.9386 -0.2929
C -0.3277 -0.7914 -0.9311
H 0.8732 -0.9377 2.5438
H -0.0095 -0.1540 -1.7585
C 0.6964 -1.9067 -0.6831
O -3.0572 0.6982 -0.2919
H -1.6063 6.1967 -0.9365
C -4.0144 3.3490 -0.2369
C -1.7746 4.0823 -0.5991
C -4.4122 4.6719 -0.3764
C -2.6627 3.0430 -0.3400
C -2.2508 1.6089 -0.1837
H 4.0627 -3.7697 0.7220
H 3.6737 -2.1738 1.3423

O=C(N[C@H]1C[C@H]2CCCC[C@H]21)[C@H]1CCC[C@H]2N[C@H]2C1, C16H26N2O

Frequencies (harmonic, cm-1): 18, 23, 48, 63, 73, 121, 160, 176, 207, 236, 250, 285, 316, 328, 341, 356, 371, 395, 401, 448, 450, 459, 478, 549, 578, 598, 614, 636, 653, 761, 766, 787, 794, 810, 822, 829, 845, 869, 892, 902, 928, 939, 944, 950, 953, 968, 988, 1018, 1022, 1026, 1029, 1062, 1066, 1078, 1082, 1117, 1121, 1125, 1143, 1156, 1158, 1166, 1178, 1200, 1214, 1228, 1233, 1249, 1255, 1258, 1263, 1268, 1275, 1290, 1298, 1306, 1313, 1320, 1341, 1345, 1345, 1362, 1366, 1372, 1383, 1386, 1391, 1401, 1403, 1415, 1419, 1480, 1484, 1484, 1488, 1494, 1495, 1500, 1506, 1511, 1529, 1537, 1723, 3014, 3016, 3016, 3018, 3023, 3034, 3036, 3048, 3052, 3056, 3056, 3062, 3070, 3076, 3078, 3079, 3081, 3089, 3099, 3105, 3110, 3119, 3135, 3147, 3520, 3657
Zero-point energy: 255.7 kcal/mol
Entropy at 298.15 K (vibrations below 60 cm^-1 counted as 60): 551.2 J/(mol K)
Rotational constants (GHz): 0.663, 0.222, 0.202

45
O=C(N[C@H]1C[C@H]2CCCC[C@H]21)[C@H]1CCC[C@H]2N[C@H]2C1
H 1.5841 -0.9942 0.3717
O -1.8726 -1.6196 -0.8846
H -0.6165 4.8174 1.3611
H -0.6234 1.2744 -1.0856
H 2.6540 -0.3099 -3.0488
N 3.8905 -1.4724 -0.4404
C 3.1616 -1.8642 -1.6630
H 4.8005 -1.9175 -0.4291
H 1.9801 -0.1267 -1.4542
H -2.2496 0.5168 3.5159
H -2.8503 1.1667 -0.3253
H 3.7023 -2.4725 -2.3789
H 0.2887 3.5140 -0.5332
C -0.7752 3.7386 1.3359
C -0.6599 3.2086 -0.0894
H 1.5772 -2.4407 1.3586
C -1.8114 0.8381 2.5734
H -0.1086 -0.9856 1.6239
H -2.9497 -0.5776 1.3667
C -2.1060 1.2096 0.4673
H -3.6014 1.8338 1.9091
H -0.7585 1.0812 2.7299
C -0.7664 1.6877 -0.0856
C 1.5658 -2.0826 0.3262
C 2.8343 -2.5016 -0.3705
H 0.0844 -0.7822 -2.7023
C -0.9321 -1.6941 -0.1086
N -0.9450 -1.0220 1.0713
H -2.8907 4.0171 1.4012
H 0.0253 -3.5523 0.0060
C 0.4469 -2.7512 -1.9093
H -1.4556 3.6392 -0.7051
C -2.1447 3.4118 1.9242
H -2.1928 3.6987 2.9776
H 1.1560 -3.5630 -2.0782
H 0.0163 3.2910 1.9448
C -1.9888 -0.0655 1.3435
C 2.1907 -0.8620 -2.2298
C 0.2887 -2.5679 -0.3952
C 0.8862 -1.5221 -2.7095
H 0.9992 -1.8392 -3.7484
C -2.5258 1.9501 1.7672
H 3.1526 -3.5276 -0.2297
H -0.5154 -3.0812 -2.2966
H 0.0548 1.3007 0.5261

O=C(N[C@H]1C[C@H]2CCCC[C@H]21)[C@@H]1CCC[C@@H]2N[C@@H]2C1, C16H26N2O

Frequencies (harmonic, cm-1): 18, 27, 58, 64, 100, 119, 160, 172, 206, 212, 264, 269, 291, 299, 317, 332, 368, 391, 403, 424, 454, 481, 522, 591, 613, 630, 653, 694, 704, 735, 751, 779, 793, 808, 822, 836, 852, 869, 894, 902, 908, 937, 946, 950, 957, 972, 992, 1021, 1021, 1035, 1054, 1063, 1067, 1082, 1095, 1119, 1123, 1126, 1148, 1164, 1167, 1178, 1192, 1210, 1219, 1231, 1239, 1250, 1255, 1258, 1267, 1276, 1295, 1304, 1312, 1318, 1322, 1342, 1344, 1355, 1365, 1371, 1373, 1382, 1386, 1398, 1400, 1402, 1413, 1414, 1430, 1478, 1484, 1487, 1489, 1493, 1495, 1500, 1504, 1509, 1511, 1586, 1724, 3012, 3013, 3016, 3020, 3025, 3031, 3036, 3047, 3051, 3056, 3060, 3064, 3067, 3068, 3072, 3072, 3076, 3080, 3082, 3094, 3104, 3117, 3122, 3134, 3482, 3512
Zero-point energy: 256.0 kcal/mol
Entropy at 298.15 K (vibrations below 60 cm^-1 counted as 60): 549.0 J/(mol K)
Rotational constants (GHz): 0.709, 0.232, 0.210

45
O=C(N[C@H]1C[C@H]2CCCC[C@H]21)[C@@H]1CCC[C@@H]2N[C@@H]2C1
H -1.2955 1.3163 3.9210
H -2.1429 0.2516 -2.8924
H 2.3596 -2.3712 -2.5290
H 0.6566 2.4850 4.5185
H 2.3562 0.7559 2.6768
C 0.3407 -3.0155 -3.0193
C 2.0278 1.7230 3.0704
C 0.5634 1.9688 1.0650
H -1.3551 2.5937 1.8379
C -0.0516 0.1973 -2.6208
C 1.6534 2.6286 1.9021
H -1.4844 -2.2417 -1.3328
N -1.2509 -0.2128 0.2296
H 2.5285 2.8334 1.2831
C 0.8391 1.5348 4.0086
C -1.4674 -0.2491 -2.1985
H 2.8700 2.1365 3.6270
H -2.4513 0.4254 1.7911
H -1.6270 -3.3030 -3.7649
N 1.0461 -1.5279 -1.0360
H 1.3017 3.5912 2.2859
C -0.7076 1.7195 1.8719
H 0.9589 1.0205 0.6863
C -1.8420 0.3516 -0.8476
C 1.3296 -2.0649 -2.3842
C -0.5828 -0.2843 2.6688
H 1.8995 -1.5031 -0.4903
H -0.9259 -1.7880 -4.2685
H -0.5033 -0.8726 0.0497
C 1.1526 -0.6064 -2.1848
H 2.0721 -0.0334 -2.2337
H 0.1962 -3.8488 -2.3265
H -2.8312 -1.8773 -2.3825
H 1.0729 0.8030 4.7859
C -1.0267 -2.4621 -3.4148
H 0.8188 -3.4335 -3.9078
H -1.0601 -1.0599 3.2643
H -0.0180 0.2515 -3.7110
C -1.3940 0.3651 1.5368
C -1.7529 -1.7572 -2.2705
O -2.6136 1.2980 -0.7554
C -0.4314 1.1272 3.2821
H 0.0828 1.2241 -2.2723
H 0.3171 2.5683 0.1871
H 0.3722 -0.6577 2.2934

O=C(NC1C[C@H]2CCCC[C@@H]2C1)[C@H]1OCN[C@@H]2SCC[C@@H]21, C16H26N2O2S

Frequencies (harmonic, cm-1): 13, 15, 36, 50, 72, 103, 134, 154, 169, 186, 206, 235, 260, 280, 323, 328, 345, 353, 372, 408, 437, 453, 470, 487, 503, 519, 538, 558, 582, 605, 626, 641, 674, 710, 735, 778, 786, 806, 841, 855, 859, 863, 887, 922, 925, 939, 948, 958, 965, 988, 990, 1011, 1023, 1038, 1064, 1065, 1074, 1076, 1090, 1095, 1100, 1120, 1134, 1142, 1148, 1158, 1168, 1194, 1212, 1216, 1220, 1224, 1235, 1263, 1269, 1282, 1294, 1295, 1302, 1303, 1311, 1312, 1327, 1333, 1347, 1348, 1354, 1366, 1375, 1377, 1384, 1387, 1401, 1407, 1408, 1410, 1418, 1487, 1488, 1489, 1492, 1494, 1498, 1500, 1505, 1506, 1509, 1561, 1729, 2966, 2983, 3010, 3013, 3018, 3020, 3023, 3026, 3039, 3044, 3047, 3051, 3067, 3070, 3072, 3074, 3075, 3080, 3088, 3105, 3112, 3124, 3132, 3145, 3537, 3622
Zero-point energy: 261.3 kcal/mol
Entropy at 298.15 K (vibrations below 60 cm^-1 counted as 60): 585.1 J/(mol K)
Rotational constants (GHz): 0.813, 0.110, 0.105

47
O=C(NC1C[C@H]2CCCC[C@@H]2C1)[C@H]1OCN[C@@H]2SCC[C@@H]21
H -2.7336 -0.8997 1.1807
H -2.3157 0.2294 4.0444
C -1.1183 -0.8516 2.6005
N 3.1512 2.3244 -3.0107
C -0.3019 2.7897 -4.7774
C -0.6627 -2.7484 4.7736
C 0.9656 1.1353 -3.4787
C -0.8011 -1.1134 0.2061
C 2.6034 2.6703 -1.7353
H 2.6280 1.4767 -4.8118
H 0.0614 2.5763 -2.1321
C 2.1331 1.9933 -3.9906
H -1.5050 -3.4393 4.6710
C -0.4454 0.6314 -1.4634
H 3.4016 2.7464 -1.0037
O -1.5925 0.5673 -1.8843
H 0.5149 -3.8328 3.3120
H -1.8280 -1.3476 5.9314
O 1.6919 1.6972 -1.2287
H -0.7054 2.9858 -5.7671
C 0.0677 -2.1270 0.9836
N 0.0397 -0.1532 -0.4846
H -0.0793 -3.0894 5.6300
C 0.1818 -2.8099 3.4992
C -0.1378 1.2917 -4.5159
C 0.5538 1.5999 -2.0741
C -1.7346 -0.4654 1.2622
H 1.0807 -2.1963 3.6236
H -0.9553 3.2508 -4.0394
H -0.3618 -0.6726 5.2465
H -2.8839 -1.3946 3.6816
S 1.3634 3.5199 -4.6570
H 0.1801 0.7972 -5.4356
H -1.0734 0.8474 -4.1836
H -1.3994 -1.6050 -0.5584
H 1.2982 0.0960 -3.4013
H 0.9674 0.0502 -0.1521
H 2.0815 3.6255 -1.8261
H 1.0663 -1.7080 1.1439
C -0.6253 -2.2716 2.3333
H -0.2285 -0.2283 2.7707
H 0.1913 -3.0665 0.4473
H -1.5138 -2.9048 2.2054
H 3.7944 1.5493 -2.9193
C -1.9845 -0.7913 3.8442
C -1.2020 -1.3421 5.0381
H -1.8283 0.6071 1.1018

O=C(NC1C[C@H]2CCCC[C@@H]2C1)[C@@H]1OCN[C@@H]2SCC[C@H]12, C16H26N2O2S

Frequencies (harmonic, cm-1): 22, 24, 37, 78, 83, 119, 132, 165, 172, 176, 203, 214, 267, 270, 312, 322, 329, 365, 372, 406, 435, 456, 465, 485, 500, 503, 538, 579, 595, 604, 612, 669, 696, 716, 784, 793, 818, 822, 828, 838, 846, 857, 876, 896, 925, 932, 935, 951, 958, 970, 994, 1005, 1025, 1044, 1053, 1065, 1076, 1087, 1090, 1096, 1118, 1126, 1136, 1143, 1147, 1160, 1164, 1193, 1209, 1213, 1218, 1235, 1238, 1266, 1276, 1283, 1291, 1296, 1302, 1309, 1310, 1320, 1325, 1328, 1345, 1348, 1352, 1357, 1374, 1376, 1378, 1387, 1400, 1405, 1410, 1412, 1414, 1485, 1485, 1487, 1491, 1492, 1494, 1496, 1505, 1506, 1506, 1581, 1730, 2965, 2992, 3005, 3014, 3016, 3016, 3022, 3026, 3039, 3050, 3050, 3059, 3065, 3066, 3068, 3071, 3072, 3075, 3078, 3105, 3105, 3114, 3130, 3142, 3536, 3631
Zero-point energy: 261.3 kcal/mol
Entropy at 298.15 K (vibrations below 60 cm^-1 counted as 60): 581.3 J/(mol K)
Rotational constants (GHz): 0.676, 0.126, 0.116

47
O=C(NC1C[C@H]2CCCC[C@@H]2C1)[C@@H]1OCN[C@@H]2SCC[C@H]12
H -1.0716 1.9970 -2.5807
N -0.3597 -1.3919 -0.6048
H -0.4043 0.6513 6.0323
N -0.8410 -0.1703 -5.2007
C -0.4051 -0.4587 2.7772
C -0.9542 1.1362 -4.5535
H 1.7297 -0.3634 5.3452
H 0.4668 -2.7215 0.6874
H -0.4502 1.6224 4.5721
C -0.8557 -0.4562 4.2252
H 1.8728 1.3845 5.3516
H -0.6211 -1.4245 4.6810
H 2.9226 0.3631 3.3179
H 1.5998 1.4400 2.8827
H 0.1343 -0.3972 -5.3453
H 1.2837 0.1955 -3.2809
C -1.5043 -1.1964 -4.4603
S 0.2580 2.2859 -5.2583
H 2.2717 -1.2113 0.8875
H -2.5798 -0.9907 -4.4553
C -0.1264 0.6591 4.9773
H -1.9588 1.5182 -4.7424
C 0.8555 1.1287 -2.9109
C 1.1091 -0.6300 2.6688
C -0.9327 -0.2277 -0.9474
C 1.3930 0.5480 4.8411
H 1.2063 0.1898 0.6889
O -1.1176 0.7119 -0.1852
C -0.6613 1.0992 -3.0473
H -0.6520 0.5087 2.3274
C 1.8399 0.4939 3.3785
H -1.9364 -0.3191 4.3004
C 0.1300 -1.6871 0.7343
H 1.3724 -1.5780 3.1603
C -1.3481 -0.1076 -2.4055
C 1.3144 2.3012 -3.7661
H 1.1715 3.2439 -3.2411
H 2.3539 2.2226 -4.0744
H 1.1615 1.2551 -1.8724
C -0.9402 -1.5476 1.8538
O -1.0634 -1.3063 -3.1048
H -1.0198 -2.4920 2.3976
H -1.9194 -1.3128 1.4416
C 1.3081 -0.7857 1.1674
H -2.4327 0.0622 -2.4087
H -1.3169 -2.1635 -4.9162
H -0.2821 -2.0788 -1.3351

O=C(NC1C[C@H]2CCCC[C@@H]2C1)[C@@H]1OCN[C@@H]2SCC[C@@H]12, C16H26N2O2S

Frequencies (harmonic, cm-1): 8, 16, 31, 52, 71, 110, 132, 155, 165, 176, 195, 220, 265, 275, 323, 328, 333, 361, 380, 394, 432, 445, 457, 466, 489, 503, 523, 537, 552, 584, 631, 642, 683, 699, 762, 790, 834, 844, 852, 854, 857, 864, 887, 923, 929, 939, 948, 961, 969, 987, 996, 1033, 1037, 1051, 1065, 1073, 1075, 1084, 1095, 1108, 1119, 1124, 1133, 1145, 1147, 1158, 1165, 1195, 1211, 1213, 1224, 1227, 1235, 1261, 1267, 1277, 1291, 1294, 1295, 1300, 1305, 1327, 1330, 1336, 1344, 1347, 1349, 1367, 1375, 1377, 1379, 1386, 1393, 1402, 1408, 1410, 1412, 1481, 1487, 1489, 1492, 1495, 1495, 1498, 1505, 1506, 1508, 1563, 1732, 2966, 2985, 2996, 3007, 3011, 3014, 3018, 3022, 3023, 3024, 3030, 3042, 3053, 3067, 3069, 3072, 3076, 3080, 3091, 3105, 3109, 3128, 3137, 3146, 3505, 3627
Zero-point energy: 261.1 kcal/mol
Entropy at 298.15 K (vibrations below 60 cm^-1 counted as 60): 588.1 J/(mol K)
Rotational constants (GHz): 0.594, 0.116, 0.114

47
O=C(NC1C[C@H]2CCCC[C@@H]2C1)[C@@H]1OCN[C@@H]2SCC[C@@H]12
C 2.7751 -2.5316 3.8585
H -0.3487 4.4888 -0.6457
N -0.3675 -4.1933 2.1904
C -2.4956 4.2397 -0.6375
H -0.9834 3.8528 0.8657
H 1.5788 0.6149 -2.0644
C -0.5995 -4.1391 0.7725
H -1.3683 0.2004 -2.3348
H 3.7150 -2.8577 4.2951
H 1.3199 2.5570 -0.8285
H -0.0447 -4.9581 0.3056
C -0.8204 2.4023 -0.7323
H 3.5295 -3.1026 1.9070
C -0.5458 0.8907 -2.5470
C -2.7085 4.1236 -2.1471
C -1.0066 2.3128 -2.2450
H -0.2514 0.7342 -3.5833
H -0.4380 -1.1029 -0.8556
H -1.6593 -4.2440 0.5638
S 1.4968 -3.8102 4.1757
H 1.7946 -3.3777 -0.1304
H -1.5535 1.7219 -0.2755
H -2.5227 2.6754 -3.7481
H 1.6056 -4.6864 1.9423
H 0.8062 -1.7811 2.2652
C 2.8718 -2.3454 2.3388
H 2.4652 -1.6082 4.3436
H -2.0473 4.8320 -2.6552
C 0.6157 0.6344 -1.5591
C 0.5709 1.8114 -0.5518
O 2.6442 -0.8585 -0.3276
C 1.4989 -1.2874 -0.3405
H -2.6854 5.2639 -0.3131
C 1.1714 -2.6066 0.3405
C -2.4080 2.7149 -2.6630
H 3.2745 -1.3700 2.0786
C 1.0294 -3.8906 2.4253
C -1.0896 3.8040 -0.2199
H -3.7299 4.4092 -2.4019
N 0.4620 -0.6579 -0.9178
H -3.1258 2.0051 -2.2379
H 0.7955 1.4758 0.4595
H -0.9477 -3.5145 2.6713
H -0.2960 3.0162 -2.6992
O -0.2082 -2.9114 0.1517
C 1.4572 -2.5525 1.8366
H -3.2266 3.6066 -0.1253